# Conformers, computed (gas phase, atoms numbered as in the SMILES, hydrogens last, ±0.4 kJ/mol)

## C/N=C(\CF)CCOC

conformer: shape | relative energy (kJ/mol)
1: N2-C3-C4-F5 55°; N2-C3-C6-C7 100°; C3-C6-C7-O8 59°; C6-C7-O8-C9 -179° | 0.0
2: N2-C3-C4-F5 162°; N2-C3-C6-C7 115°; C3-C6-C7-O8 -45°; C6-C7-O8-C9 -67° | 0.4
3: N2-C3-C4-F5 -179°; N2-C3-C6-C7 -101°; C3-C6-C7-O8 -178°; C6-C7-O8-C9 -179° | 3.7
4: N2-C3-C4-F5 72°; N2-C3-C6-C7 0°; C3-C6-C7-O8 -180°; C6-C7-O8-C9 179° | 7.0

## CN=C(CF)CF

1: N2-C3-C4-F5 122°; N2-C3-C6-F7 154° | 0.0
2: N2-C3-C4-F5 133°; N2-C3-C6-F7 -51° | 1.1

14
CN=C(CF)CF conformer 1, 0.0 kJ/mol
C -2.018 0.082 0.293
N -0.767 0.804 0.493
C 0.310 0.278 0.071
C 1.594 1.024 0.288
F 2.461 0.219 1.016
C 0.416 -1.068 -0.601
F 1.528 -1.105 -1.421
H -2.253 -0.012 -0.770
H -2.819 0.636 0.770
H -1.986 -0.918 0.727
H 1.387 1.925 0.858
H 2.084 1.263 -0.655
H 0.520 -1.855 0.148
H -0.459 -1.272 -1.216

14
CN=C(CF)CF conformer 2, 1.1 kJ/mol
C -1.384 -0.370 1.432
N 0.024 -0.475 1.086
C 0.430 -0.045 -0.038
C 1.907 -0.097 -0.304
F 2.146 -0.640 -1.560
C -0.429 0.565 -1.123
F -1.502 -0.258 -1.413
H -1.458 -0.222 2.506
H -1.875 -1.310 1.187
H -1.914 0.432 0.916
H 2.390 -0.713 0.448
H 2.339 0.906 -0.301
H 0.147 0.695 -2.036
H -0.823 1.531 -0.800

## C/N=C(\CF)COC(F)(F)F

1: N2-C3-C4-F5 -153°; N2-C3-C6-O7 -119°; C3-C6-O7-C8 -171°; C6-O7-C8-F9 -179° | 0.0
2: N2-C3-C4-F5 -161°; N2-C3-C6-O7 -117°; C3-C6-O7-C8 -169°; C6-O7-C8-F9 -57° | 0.2
3: N2-C3-C4-F5 -142°; N2-C3-C6-O7 -125°; C3-C6-O7-C8 -166°; C6-O7-C8-F9 -58° | 0.2
4: N2-C3-C4-F5 -151°; N2-C3-C6-O7 -127°; C3-C6-O7-C8 76°; C6-O7-C8-F9 55° | 0.9
5: N2-C3-C4-F5 -179°; N2-C3-C6-O7 -1°; C3-C6-O7-C8 179°; C6-O7-C8-F9 180° | 6.8

18
C/N=C(\CF)COC(F)(F)F conformer 1, 0.0 kJ/mol
C 2.456 0.640 -1.431
N 1.706 0.522 -0.186
C 0.446 0.379 -0.246
C -0.366 0.283 -1.514
F -1.655 0.727 -1.284
C -0.310 0.255 1.044
O -0.953 -1.033 1.007
C -1.833 -1.251 1.991
F -2.320 -2.470 1.849
F -1.273 -1.158 3.203
F -2.851 -0.386 1.975
H 2.344 -0.251 -2.051
H 3.507 0.760 -1.193
H 2.134 1.506 -2.013
H -0.419 -0.754 -1.848
H 0.063 0.896 -2.304
H -1.068 1.032 1.131
H 0.393 0.301 1.871

18
C/N=C(\CF)COC(F)(F)F conformer 2, 0.2 kJ/mol
C 1.781 -2.208 -0.609
N 0.443 -1.628 -0.592
C 0.258 -0.568 0.081
C 1.328 0.157 0.862
F 0.753 0.994 1.798
C -1.118 0.027 0.093
O -1.000 1.322 -0.527
C -2.077 2.105 -0.399
F -3.184 1.532 -0.886
F -1.859 3.224 -1.063
F -2.339 2.415 0.875
H 1.837 -2.926 -1.420
H 1.970 -2.739 0.326
H 2.568 -1.465 -0.750
H 1.944 0.763 0.196
H 1.964 -0.550 1.393
H -1.486 0.149 1.111
H -1.781 -0.606 -0.489

18
C/N=C(\CF)COC(F)(F)F conformer 3, 0.2 kJ/mol
C -1.720 1.231 2.080
N -0.455 1.065 1.394
C -0.263 0.123 0.564
C -1.242 -0.937 0.119
F -0.564 -2.135 -0.041
C 1.094 0.042 -0.078
O 0.874 0.053 -1.501
C 1.929 -0.313 -2.238
F 3.000 0.456 -2.012
F 2.309 -1.573 -2.003
F 1.601 -0.209 -3.512
H -1.512 1.434 3.128
H -2.210 2.115 1.673
H -2.412 0.390 2.013
H -1.673 -0.666 -0.845
H -2.035 -1.101 0.841
H 1.682 0.906 0.217
H 1.596 -0.883 0.200

18
C/N=C(\CF)COC(F)(F)F conformer 4, 0.9 kJ/mol
C 1.738 0.508 1.837
N 0.757 1.001 0.877
C 0.507 0.302 -0.153
C 1.121 -1.035 -0.480
F 1.164 -1.208 -1.852
C -0.501 0.841 -1.133
O -1.536 -0.114 -1.431
C -2.475 -0.273 -0.491
F -3.071 0.872 -0.151
F -3.393 -1.097 -0.962
F -1.988 -0.802 0.642
H 1.440 -0.456 2.253
H 1.816 1.221 2.651
H 2.724 0.397 1.381
H 0.521 -1.841 -0.055
H 2.139 -1.106 -0.103
H -0.038 1.029 -2.097
H -0.924 1.758 -0.733

## C/N=C(/CF)C[SiH3]

1: N2-C3-C4-F5 -137°; N2-C3-C6-Si7 -92° | 0.0
2: N2-C3-C4-F5 -142°; N2-C3-C6-Si7 88° | 1.2
3: N2-C3-C4-F5 -145°; N2-C3-C6-Si7 88° | 1.2

17
C/N=C(/CF)C[SiH3] conformer 1, 0.0 kJ/mol
C -1.119 1.693 -0.993
N -1.449 0.767 0.080
C -0.501 0.112 0.623
C -0.904 -0.886 1.674
F -0.048 -0.814 2.767
C 0.958 0.180 0.285
Si 1.447 -1.108 -0.998
H -2.039 2.052 -1.443
H -0.575 2.556 -0.600
H -0.508 1.232 -1.771
H -1.917 -0.674 2.004
H -0.840 -1.904 1.286
H 1.546 -0.011 1.183
H 1.228 1.167 -0.090
H 1.115 -2.455 -0.494
H 2.896 -1.026 -1.257
H 0.712 -0.881 -2.256

17
C/N=C(/CF)C[SiH3] conformer 2, 1.2 kJ/mol
C -0.139 -1.425 -1.723
N 0.960 -0.993 -0.873
C 0.797 0.051 -0.162
C 1.996 0.509 0.622
F 1.607 0.973 1.873
C -0.439 0.893 -0.055
Si -1.638 0.307 1.279
H 0.154 -2.332 -2.243
H -1.041 -1.634 -1.145
H -0.384 -0.666 -2.471
H 2.486 1.339 0.110
H 2.692 -0.314 0.751
H -0.167 1.921 0.189
H -0.980 0.902 -1.002
H -1.051 0.452 2.619
H -2.865 1.124 1.184
H -1.987 -1.108 1.048

17
C/N=C(/CF)C[SiH3] conformer 3, 1.2 kJ/mol
C 0.577 -0.861 1.981
N -0.252 0.267 1.587
C -0.161 0.693 0.391
C -0.955 1.931 0.069
F -1.431 1.881 -1.235
C 0.687 0.133 -0.712
Si -0.167 -1.237 -1.688
H 0.338 -1.135 3.003
H 0.415 -1.731 1.342
H 1.638 -0.601 1.936
H -1.796 2.022 0.750
H -0.315 2.811 0.146
H 1.617 -0.275 -0.312
H 0.939 0.921 -1.423
H -0.451 -2.381 -0.801
H 0.744 -1.683 -2.761
H -1.427 -0.756 -2.274

## C/N=C(/CF)Cc1ccc(C)cc1

1: N2-C3-C4-F5 -140°; N2-C3-C6-C7 -106°; C3-C6-C7-C8 75° | 0.0
2: N2-C3-C4-F5 134°; N2-C3-C6-C7 103°; C3-C6-C7-C8 129° | 0.6
3: N2-C3-C4-F5 136°; N2-C3-C6-C7 117°; C3-C6-C7-C8 117° | 0.8
4: N2-C3-C4-F5 -133°; N2-C3-C6-C7 65°; C3-C6-C7-C8 54° | 1.4

## C/N=C(/CF)Cc1ccc([N+](=O)[O-])cc1

1: N2-C3-C4-F5 143°; N2-C3-C6-C7 109°; C3-C6-C7-C8 100°; C9-C10-N11-O12 180° | 0.0
2: N2-C3-C4-F5 -134°; N2-C3-C6-C7 66°; C3-C6-C7-C8 -128°; C9-C10-N11-O12 -179° | 0.4
3: N2-C3-C4-F5 138°; N2-C3-C6-C7 119°; C3-C6-C7-C8 101°; C9-C10-N11-O12 0° | 1.0